Conformers, calculated (gas phase, atoms numbered as in the SMILES, hydrogens last, ±0.1 kcal/mol)

**CC(C)(C)[C@@H]1CC[C@@H]2SCO[C@H](S(N)(=O)=O)[C@@H]2C1**

| conformer | shape | ΔE (kcal/mol) |
| --- | --- | --- |
| 1 | C1-C2-C5-C6 -57°; O11-C12-S13-N14 67°; C12-S13-N14-H37 -109°; C2 on C5 equatorial; S9 on C8 axial; C12 on C17 equatorial; C7 on C8 equatorial; S13 on C12 equatorial; C18 on C17 axial | 0.00 |
| 2 | C1-C2-C5-C6 61°; O11-C12-S13-N14 -48°; C12-S13-N14-H37 -127°; C2 on C5 equatorial; S9 on C8 axial; C12 on C17 equatorial; C7 on C8 equatorial; S13 on C12 equatorial; C18 on C17 axial | 0.82 |
| 3 | C1-C2-C5-C6 -176°; O11-C12-S13-N14 -178°; C12-S13-N14-H37 -117°; C2 on C5 equatorial; S9 on C8 axial; C12 on C17 equatorial; C7 on C8 equatorial; S13 on C12 equatorial; C18 on C17 axial | 2.46 |
| 4 | C1-C2-C5-C6 175°; O11-C12-S13-N14 67°; C12-S13-N14-H37 -109° | 5.85 |

**CC(C)(C)[C@@H]1CC[C@@H]2SCO[C@H](S(N)(=O)=O)[C@H]2C1**

| conformer | shape | ΔE (kcal/mol) |
| --- | --- | --- |
| 1 | C1-C2-C5-C6 48°; O11-C12-S13-N14 34°; C12-S13-N14-H37 -58°; C2 on C5 axial; S9 on C8 equatorial; C12 on C17 equatorial; C7 on C8 equatorial; S13 on C12 equatorial; C18 on C17 equatorial | 0.00 |
| 2 | C1-C2-C5-C6 -68°; O11-C12-S13-N14 37°; C12-S13-N14-H37 -59° | 0.93 |
| 3 | C1-C2-C5-C6 169°; O11-C12-S13-N14 46°; C12-S13-N14-H37 142°; C2 on C5 axial; S9 on C8 equatorial; C12 on C17 equatorial; C7 on C8 equatorial; S13 on C12 equatorial; C18 on C17 equatorial | 0.98 |
| 4 | C1-C2-C5-C6 -42°; O11-C12-S13-N14 48°; C12-S13-N14-H37 -55° | 1.71 |